Conformers (computed, isolated molecules, atoms numbered as in the SMILES, hydrogens last, from a machine-learned potential, ±0.1 kcal/mol):

**CC(C)c1cnnc(N)c1CC(=O)[C@@H]1OCC[C@@H]2CSC[C@@H]21**

conformer: shape | ΔE (kcal/mol)
1: C1-C2-C4-C5 70°; N7-C8-N9-H31 149°; C8-C10-C11-C12 70°; C10-C11-C12-O13 -94°; C11-C12-C14-O15 2°; C12 on C14 equatorial; C19 on C18 equatorial; C21 on C22 axial; hydrogen bond N9-H···O13 2.02 Å | 0.00
2: C1-C2-C4-C5 -71°; N7-C8-N9-H31 138°; C8-C10-C11-C12 111°; C10-C11-C12-O13 116°; C11-C12-C14-O15 -36°; C12 on C14 equatorial; C19 on C18 equatorial; C21 on C22 axial; hydrogen bond N9-H···O15 2.09 Å | 1.36
3: C1-C2-C4-C5 -39°; N7-C8-N9-H31 147°; C8-C10-C11-C12 -48°; C10-C11-C12-O13 131°; C11-C12-C14-O15 -33°; C12 on C14 equatorial; C19 on C18 equatorial; C21 on C22 axial | 2.69
4: C1-C2-C4-C5 88°; N7-C8-N9-H31 -143°; C8-C10-C11-C12 99°; C10-C11-C12-O13 138°; C11-C12-C14-O15 -143°; C12 on C14 equatorial; C19 on C18 equatorial; C21 on C22 axial | 5.56
5: C1-C2-C4-C5 -127°; N7-C8-N9-H31 130°; C8-C10-C11-C12 77°; C10-C11-C12-O13 -23°; C11-C12-C14-O15 -174°; C12 on C14 equatorial; C19 on C18 equatorial; C21 on C22 axial; hydrogen bond N9-H···O13 2.21 Å | 6.68

**CC(C)c1cnnc(N)c1CC(=O)[C@@H]1OCC[C@@H]2CSC[C@H]21**

1: C1-C2-C4-C5 -72°; N7-C8-N9-H31 -142°; C8-C10-C11-C12 -104°; C10-C11-C12-O13 -103°; C11-C12-C14-O15 30°; C12 on C14 equatorial; C19 on C18 equatorial; C21 on C22 equatorial; hydrogen bond N9-H···O15 2.00 Å | 0.00
2: C1-C2-C4-C5 30°; N7-C8-N9-H31 11°; C8-C10-C11-C12 -85°; C10-C11-C12-O13 -26°; C11-C12-C14-O15 28°; C12 on C14 equatorial; C19 on C18 equatorial; C21 on C22 equatorial | 3.49
3: C1-C2-C4-C5 58°; N7-C8-N9-H31 -11°; C8-C10-C11-C12 111°; C10-C11-C12-O13 129°; C11-C12-C14-O15 59°; C12 on C14 equatorial; C19 on C18 equatorial; C21 on C22 equatorial | 4.91
4: C1-C2-C4-C5 55°; N7-C8-N9-H31 -11°; C8-C10-C11-C12 111°; C10-C11-C12-O13 128°; C11-C12-C14-O15 53°; C12 on C14 equatorial; C19 on C18 equatorial; C21 on C22 equatorial | 4.93

**CC(C)c1cnnc(N)c1CC(=O)[C@@H]1OCC[C@H]2CSC[C@H]21**

1: C1-C2-C4-C5 56°; N7-C8-N9-H31 143°; C8-C10-C11-C12 101°; C10-C11-C12-O13 106°; C11-C12-C14-O15 -46°; C12 on C14 axial; C19 on C18 equatorial; C21 on C22 axial; hydrogen bond N9-H···O15 2.01 Å | 0.00
2: C1-C2-C4-C5 92°; N7-C8-N9-H31 148°; C8-C10-C11-C12 71°; C10-C11-C12-O13 -89°; C11-C12-C14-O15 -51°; C12 on C14 axial; C19 on C18 equatorial; C21 on C22 axial; hydrogen bond N9-H···O13 2.04 Å | 0.57
3: C1-C2-C4-C5 54°; N7-C8-N9-H31 140°; C8-C10-C11-C12 104°; C10-C11-C12-O13 111°; C11-C12-C14-O15 -45°; hydrogen bond N9-H···O15 2.01 Å | 4.32
4: C1-C2-C4-C5 53°; N7-C8-N9-H31 136°; C8-C10-C11-C12 111°; C10-C11-C12-O13 123°; C11-C12-C14-O15 -38°; hydrogen bond N9-H···O15 2.14 Å | 4.82

**COC(=O)[C@@H]1C[C@](C(C)=O)([C@@H](C(=O)O)[C@@H]2[C@@H]3COCS[C@@H]32)N1**

1: C1-O2-C3-O4 -1°; O2-C3-C5-C6 -104°; C6-C7-C8-C9 -88°; C6-C7-C11-C12 -165°; C7-C11-C12-O13 -41° | 0.00
2: C1-O2-C3-O4 5°; O2-C3-C5-C6 159°; C6-C7-C8-C9 139°; C6-C7-C11-C12 -55°; C7-C11-C12-O13 -75° | 1.30
3: C1-O2-C3-O4 -2°; O2-C3-C5-C6 -84°; C6-C7-C8-C9 75°; C6-C7-C11-C12 61°; C7-C11-C12-O13 -45° | 2.83
4: C1-O2-C3-O4 4°; O2-C3-C5-C6 170°; C6-C7-C8-C9 -73°; C6-C7-C11-C12 71°; C7-C11-C12-O13 119° | 2.91
5: C1-O2-C3-O4 0°; O2-C3-C5-C6 143°; C6-C7-C8-C9 81°; C6-C7-C11-C12 -175°; C7-C11-C12-O13 41°; hydrogen bond O14-H···O18 2.04 Å | 3.26

**CC(C)(C)C/C(O)=N/O**

1: C1-C2-C5-C6 171°; C2-C5-C6-O7 71°; C5-C6-O7-H21 179°; C6-N8-O9-H22 178°; hydrogen bond O7-H···O9 1.93 Å | 0.00
2: C1-C2-C5-C6 180°; C2-C5-C6-O7 76°; C5-C6-O7-H21 -1°; C6-N8-O9-H22 179° | 6.61
3: C1-C2-C5-C6 63°; C2-C5-C6-O7 78°; C5-C6-O7-H21 -4°; C6-N8-O9-H22 0° | 7.40

**C=CC[C@@](N)(C#N)Cc1ccc(C)cc1**

1: C1-C2-C3-C4 -119°; C2-C3-C4-N5 -178°; C3-C4-N5-H21 63°; C3-C4-C8-C9 176°; C4-C8-C9-C10 84° | 0.00
2: C1-C2-C3-C4 113°; C2-C3-C4-N5 -62°; C3-C4-N5-H21 175°; C3-C4-C8-C9 -58°; C4-C8-C9-C10 -81° | 0.14
3: C1-C2-C3-C4 -105°; C2-C3-C4-N5 -57°; C3-C4-N5-H21 66°; C3-C4-C8-C9 177°; C4-C8-C9-C10 85° | 0.40
4: C1-C2-C3-C4 105°; C2-C3-C4-N5 177°; C3-C4-N5-H21 -180°; C3-C4-C8-C9 174°; C4-C8-C9-C10 -95° | 0.77
5: C1-C2-C3-C4 112°; C2-C3-C4-N5 -63°; C3-C4-N5-H21 169°; C3-C4-C8-C9 50°; C4-C8-C9-C10 76° | 1.17